Computed isomers of C14H18S (isolated molecules, 298.15 K, from a machine-learned potential, ±1 kJ/mol):

isomer: relative enthalpy (kJ/mol)
C=C[C@@H]1CC[C@@H](c2ccccc2)[C@@H](S)C1: 0.0
C=C[C@@H]1CC[C@H](c2ccccc2)[C@@H](S)C1: 0.5
C=C[C@@H]1CC[C@H](c2ccccc2)[C@H](S)C1: 13.4
C=C[C@@H]1CC[C@@H](c2ccccc2)[C@H](S)C1: 25.0